**Isomers, calculated (gas phase, 298.15 K)**

**C7H11NO (±0.19 kcal/mol)**

isomer: ΔH relative to the lowest isomer listed (kcal/mol)
- C=C/C=C/C(=O)N(C)C: 0.0
- C=C/C=C\C(=O)N(C)C: 1.5

**C8H6FNO3 (±0.2 kcal/mol)**

- O=C(O)O/N=C/c1ccccc1F: 0.0
- O=C(O)O/N=C\c1ccccc1F: 1.0

**C6H10O2 (±0.4 kcal/mol)**

- C1C[C@H]2OCC[C@H]2O1: 0.0
- C=CC[C@H]1COCO1: 16.4
- COCC(=O)C1CC1: 19.7
- CO/C=C/C[C@H]1CO1: 38.1
- CO[C@H]1C[C@@H]1[C@@H]1CO1: 47.6

**C4H11NO (±0.3 kcal/mol)**

- CC(C)(O)CN: 0.0
- CCC[C@H](N)O: 1.3
- CC(C)(N)CO: 1.7
- C[C@H](O)CCN: 3.5
- C[C@H](N)CCO: 4.7
- CC[C@H](N)CO: 5.5
- COC[C@H](C)N: 15.8
- CC[N+](C)(C)[O-]: 59.7

**C14H22N6O2 (±0.9 kcal/mol)**

- CN(CC#N)c1nc(OCC(=O)N[C@H]2CCCCCN2)c[nH]1: 0.0
- O[C@H]1[C@H]2CCC[C@H]2[C@@H]1[C@@H](O/C=N\[C@@H]1CCCN1)c1nnn[nH]1: 40.7
- N#Cn1nnc(OCCCO[C@]23CCCC[C@@H]2CNCC3)n1: 49.0
- OCC[C@H]1CC[C@](/N=N/[C@@H]2CCCc3ncnnc32)(NO)C1: 67.4

**C10H8FN (±0.2 kcal/mol)**

- C/C(C#N)=C/c1ccc(F)cc1: 0.0
- C/C(C#N)=C\c1ccc(F)cc1: 2.9

**C9H11NO2Si (±0.2 kcal/mol)**

- O=[N+]([O-])c1ccc(/C=C/C[SiH3])cc1: 0.0
- O=[N+]([O-])c1ccc(/C=C\C[SiH3])cc1: 2.3

**C15H14BrClN4O2S (±0.3 kcal/mol)**

- O/N=C/[C@]1(Cl)[C@H]2c3oncc3N[C@H]2S[C@@H](Cc2ccncc2)[C@H]1Br: 0.0
- O/N=C/[C@]1(Cl)[C@H](Br)[C@@H](Cc2ccncc2)S[C@H]2Nc3cnoc3[C@H]21: 0.2
- O/N=C/[C@]1(Cl)[C@H](Br)[C@H](Cc2ccncc2)S[C@@H]2Nc3cnoc3[C@H]21: 0.7
- O/N=C/[C@]1(Cl)[C@H]2c3oncc3N[C@@H]2S[C@@H](Cc2ccncc2)[C@H]1Br: 2.5